**Bonds broken and formed, computed (isolated molecules, 298.15 K, bond dissociation enthalpies in kJ/mol, ±2 kJ/mol)**

CC1CC(C=O)C1 + chlorine, ClCl -> hydrogen chloride, Cl + CC1CC(Cl)(C=O)C1
Broken: H-C in CC1CC(C=O)C1 376, Cl-Cl in chlorine, ClCl 242
Formed: H-Cl in hydrogen chloride, Cl 431, C-Cl in CC1CC(Cl)(C=O)C1 320
ΔH = 618 - 751 = -133 kJ/mol